## Conformers, calculated (isolated molecules, atoms numbered as in the SMILES, hydrogens last, ±0.4 kJ/mol)

### Oc1ccnc(Cc2ccccc2)n1

| conformer | shape | energy above the lowest (kJ/mol) |
| --- | --- | --- |
| 1 | H15-O1-C2-C3 -180°; N5-C6-C7-C8 90°; C6-C7-C8-C9 99° | 0.0 |
| 2 | H15-O1-C2-C3 0°; N5-C6-C7-C8 -89°; C6-C7-C8-C9 -85° | 19.8 |
| 3 | H15-O1-C2-C3 0°; N5-C6-C7-C8 -96°; C6-C7-C8-C9 -80° | 19.8 |
| 4 | H15-O1-C2-C3 0°; N5-C6-C7-C8 -87°; C6-C7-C8-C9 -98° | 20.0 |

### Cc1ccc([C@H](C=O)/C=C/C(F)(F)F)cc1

| conformer | shape | energy above the lowest (kJ/mol) |
| --- | --- | --- |
| 1 | C4-C5-C6-C7 -126°; C5-C6-C7-O8 -127°; C5-C6-C9-C10 -11°; C9-C10-C11-F12 0° | 0.0 |
| 2 | C4-C5-C6-C7 53°; C5-C6-C7-O8 -116°; C5-C6-C9-C10 -113°; C9-C10-C11-F12 1° | 2.8 |
| 3 | C4-C5-C6-C7 -126°; C5-C6-C7-O8 -114°; C5-C6-C9-C10 -110°; C9-C10-C11-F12 125° | 2.9 |
| 4 | C4-C5-C6-C7 -120°; C5-C6-C7-O8 144°; C5-C6-C9-C10 -4°; C9-C10-C11-F12 121° | 5.4 |

### Cc1ccc([C@H](C=O)/C=C\C(F)(F)F)cc1

| conformer | shape | energy above the lowest (kJ/mol) |
| --- | --- | --- |
| 1 | C4-C5-C6-C7 -131°; C5-C6-C7-O8 -114°; C5-C6-C9-C10 -113°; C9-C10-C11-F12 179° | 0.0 |
| 2 | C4-C5-C6-C7 -127°; C5-C6-C7-O8 -114°; C5-C6-C9-C10 -100°; C9-C10-C11-F12 136° | 2.3 |
| 3 | C4-C5-C6-C7 -127°; C5-C6-C7-O8 -114°; C5-C6-C9-C10 -94°; C9-C10-C11-F12 121° | 2.6 |
| 4 | C4-C5-C6-C7 -123°; C5-C6-C7-O8 -117°; C5-C6-C9-C10 -90°; C9-C10-C11-F12 -123° | 2.7 |

### O=C(O)[SiH2]CCF

| conformer | shape | energy above the lowest (kJ/mol) |
| --- | --- | --- |
| 1 | O1-C2-O3-H8 0°; O1-C2-Si4-C5 -12°; C2-Si4-C5-C6 -55°; Si4-C5-C6-F7 -51° | 0.0 |
| 2 | O1-C2-O3-H8 0°; O1-C2-Si4-C5 6°; C2-Si4-C5-C6 -63°; Si4-C5-C6-F7 -176° | 0.4 |
| 3 | O1-C2-O3-H8 0°; O1-C2-Si4-C5 153°; C2-Si4-C5-C6 69°; Si4-C5-C6-F7 178° | 3.3 |
| 4 | O1-C2-O3-H8 0°; O1-C2-Si4-C5 1°; C2-Si4-C5-C6 -179°; Si4-C5-C6-F7 -180° | 3.7 |
| 5 | O1-C2-O3-H8 -1°; O1-C2-Si4-C5 -20°; C2-Si4-C5-C6 169°; Si4-C5-C6-F7 178° | 3.9 |

### C#CCC(=C=O)CCc1ccccc1

| conformer | shape | energy above the lowest (kJ/mol) |
| --- | --- | --- |
| 1 | C2-C3-C4-C5 -120°; C3-C4-C7-C8 85°; C4-C7-C8-C9 -57°; C7-C8-C9-C10 -69° | 0.0 |
| 2 | C2-C3-C4-C5 129°; C3-C4-C7-C8 -63°; C4-C7-C8-C9 -61°; C7-C8-C9-C10 -71° | 0.5 |
| 3 | C2-C3-C4-C5 -125°; C3-C4-C7-C8 68°; C4-C7-C8-C9 66°; C7-C8-C9-C10 -97° | 0.6 |
| 4 | C2-C3-C4-C5 -110°; C3-C4-C7-C8 -87°; C4-C7-C8-C9 -63°; C7-C8-C9-C10 -81° | 0.9 |
| 5 | C2-C3-C4-C5 117°; C3-C4-C7-C8 179°; C4-C7-C8-C9 -180°; C7-C8-C9-C10 -83° | 3.1 |

### COCOC(=O)Cc1ccc(C#N)cc1

| conformer | shape | energy above the lowest (kJ/mol) |
| --- | --- | --- |
| 1 | C1-O2-C3-O4 72°; O2-C3-O4-C5 -103°; C3-O4-C5-O6 -7°; O4-C5-C7-C8 -84°; C5-C7-C8-C9 -83° | 0.0 |
| 2 | C1-O2-C3-O4 65°; O2-C3-O4-C5 79°; C3-O4-C5-O6 12°; O4-C5-C7-C8 69°; C5-C7-C8-C9 -110° | 0.5 |
| 3 | C1-O2-C3-O4 75°; O2-C3-O4-C5 -103°; C3-O4-C5-O6 3°; O4-C5-C7-C8 78°; C5-C7-C8-C9 79° | 3.0 |
| 4 | C1-O2-C3-O4 71°; O2-C3-O4-C5 -175°; C3-O4-C5-O6 -3°; O4-C5-C7-C8 -76°; C5-C7-C8-C9 -81° | 3.7 |
| 5 | C1-O2-C3-O4 -71°; O2-C3-O4-C5 179°; C3-O4-C5-O6 2°; O4-C5-C7-C8 88°; C5-C7-C8-C9 -111° | 4.2 |